A relaxed molecule: calculated positions (Å); atoms in no particular order

13
C4H8S
C -0.74 -1.88 1.77
H 1.29 2.32 -1.84
H -1.59 -1.99 1.10
H -0.93 -1.11 2.50
H 1.09 -0.27 -1.72
H -0.25 1.78 -2.49
H -0.17 2.43 -0.85
H -0.17 0.74 0.88
C 0.31 0.06 0.18
S 0.76 -1.51 0.83
C 0.61 0.44 -1.06
H -0.56 -2.82 2.28
C 0.35 1.82 -1.58

Bonds of each atom but hydrogen, with their lengths:
C1: H3 1.09, H4 1.08, S10 1.81, H12 1.08
C9: H8 1.09, S10 1.76, C11 1.33
S10: C1 1.81, C9 1.76
C11: H5 1.08, C9 1.33, C13 1.50
C13: H2 1.10, H6 1.09, H7 1.08, C11 1.50

Double bond: C9=C11

SMILES: C/C=C/SC

Atoms in the order of the SMILES: C13, C11, C9, S10, C1